# Computed bonds broken and formed (isolated molecules, 298.15 K, bond dissociation enthalpies in kJ/mol, machine-learned potential, ±3 kJ/mol)

CC(C)(C)c1c(Cl)cccc1C(F)(F)F + chlorine (ClCl) → hydrogen chloride (Cl) + CC(C)(C)c1c(C(F)(F)F)ccc(Cl)c1Cl
Broken: H-C in CC(C)(C)c1c(Cl)cccc1C(F)(F)F 476, Cl-Cl in chlorine (ClCl) 242
Formed: H-Cl in hydrogen chloride (Cl) 431, C-Cl in CC(C)(C)c1c(C(F)(F)F)ccc(Cl)c1Cl 396
ΔH = 718 - 827 = -109 kJ/mol